**Conformers of OCc1cc(-c2ccncc2)no1, computed (isolated molecules, atoms numbered as in the SMILES, hydrogens last, from a machine-learned potential, ±0.1 kcal/mol)**

conformer,shape,relative energy (kcal/mol)
1,H14-O1-C2-C3 69°; O1-C2-C3-C4 12°; C4-C5-C6-C7 170°,0.00
2,H14-O1-C2-C3 179°; O1-C2-C3-C4 -1°; C4-C5-C6-C7 -180°,0.31
3,H14-O1-C2-C3 58°; O1-C2-C3-C4 -107°; C4-C5-C6-C7 180°,0.67